**Acidities (calculated, isolated molecules, 298.15 K, ±1.9 kJ/mol)**

COCCSCOC(C)=O:

| ion formed | atom | deprotonation enthalpy (kJ/mol) |
| --- | --- | --- |
| [CH2-]C(=O)OCSCCOC | C | 1503.7 |

COCSCC#N:

| ion formed | atom | deprotonation enthalpy (kJ/mol) |
| --- | --- | --- |
| COCS[CH-]C#N | C | 1487.6 |

COCSCC(=O)O:

| ion formed | atom | deprotonation enthalpy (kJ/mol) |
| --- | --- | --- |
| COCSCC(=O)[O-] | O | 1411.3 |
| COCS[CH-]C(=O)O | C | 1473.6 |